Computed geometry (gas phase, Å, at the energy minimum)

Nc1csc([N+](=O)[O-])c1C(=O)NO, C5H5N3O4S:

18
Nc1csc([N+](=O)[O-])c1C(=O)NO C5H5N3O4S
H -0.0470 2.3547 -1.1313
N 1.9606 0.0298 1.0801
O 0.9778 -2.4767 1.2172
C -1.2076 0.7990 -0.6268
O 1.5799 1.4301 -0.6021
C -0.2001 -0.0495 -0.0536
H 1.8653 -0.9098 1.4372
N -1.0094 2.1287 -0.9273
H 3.2119 1.1992 0.4052
N -0.1589 -2.5035 0.7485
H -1.6771 2.5190 -1.5685
C 1.1783 0.4957 0.1038
S -2.3788 -1.4597 -0.2275
O -0.8534 -3.5084 0.7189
C -2.4167 0.1506 -0.7580
C -0.7403 -1.3040 0.2074
O 3.2470 0.5342 1.1190
H -3.3313 0.5706 -1.1422

Rotational constants (GHz): 0.941, 0.680, 0.401

C#C[C@@H]1C=C[C@H](c2ccc(N)cc2)C=C1, C14H13N:

28
C#C[C@@H]1C=C[C@H](c2ccc(N)cc2)C=C1 C14H13N
C -0.0934 -1.7608 1.1914
C 0.5211 -0.4618 -0.8374
H -0.4307 -2.3474 -0.8178
H 0.8902 -2.1917 1.3345
H 0.2566 1.0274 0.6842
N 3.2883 2.2447 -2.5035
H -2.9566 -1.6324 2.5893
C -2.6476 -0.6333 0.7419
H 1.8546 2.6188 -0.3014
H 2.6092 -0.1242 -3.4999
C -0.8634 -1.5269 2.2518
C -2.2394 -0.9216 2.1624
H -0.5085 -1.7661 3.2460
C 1.1935 -0.7628 -2.0170
C 0.7715 0.7711 -0.2337
H -2.4287 2.1901 4.2231
C 2.3389 1.3635 -1.9761
C 2.0922 0.1339 -2.5844
C -2.3769 1.3047 3.6403
H 3.1360 3.2072 -2.2519
H -2.2257 -0.6330 -1.3029
H -3.6307 -0.2023 0.6028
C -2.3206 0.2980 2.9793
H 3.4284 2.1495 -3.4956
H 1.0158 -1.7133 -2.5048
C -1.8671 -0.8731 -0.3092
C 1.6675 1.6706 -0.7893
C -0.4746 -1.4290 -0.2219

Rotational constants (GHz): 1.312, 0.331, 0.293

CO/C=C\OCN, C4H9NO2:

16
CO/C=C\OCN C4H9NO2
N 1.8915 -1.0930 0.2830
H -1.9287 -1.7123 -1.4385
H -1.9137 0.9159 0.9125
O 1.4376 1.2630 0.6550
H -0.0898 2.2141 1.5603
H -2.9333 -0.7661 -0.3179
C -2.0457 -0.7484 -0.9538
H 1.2729 0.2534 -1.1419
H 0.9524 -1.4278 0.4406
H 2.4279 -1.1507 1.1357
C -0.9340 0.6247 0.5544
H -2.1598 0.0319 -1.7080
O -0.8793 -0.5323 -0.1795
C 1.8856 0.2260 -0.2445
H 2.9007 0.5323 -0.4773
C 0.1156 1.3695 0.9198

Rotational constants (GHz): 4.180, 1.903, 1.443

CC(=O)NCc1onnc1C(C)C, C8H13N3O2:

26
CC(=O)NCc1onnc1C(C)C C8H13N3O2
H -1.6855 -0.2608 -1.1128
H -0.0305 -2.5223 -2.0103
C 1.7268 -1.0609 -3.1561
C -0.7293 -1.2042 0.5126
H 2.6367 -1.0907 -2.5585
C 0.5971 -0.5920 -2.2774
H 1.4724 1.6282 2.1884
N 0.1324 -0.8136 2.4835
C -1.3059 1.8943 2.2937
H -1.3482 2.9768 2.1798
C -0.4232 1.2842 1.2068
C -0.3680 -0.2001 1.3479
N 0.0965 -2.0614 2.3773
O -0.4616 -2.3791 1.1006
C -1.2797 -1.2394 -0.8708
H 1.5511 -2.0464 -3.5813
H 0.9392 2.9585 1.1538
H -0.8519 1.4955 0.2261
H -0.9013 1.6692 3.2801
H 1.5862 1.4863 0.4241
H 1.8713 -0.3370 -3.9523
C 0.9852 1.8738 1.2446
H -2.3219 1.5034 2.2462
N -0.2703 -1.5589 -1.8606
H -2.0766 -1.9773 -0.9340
O 0.4587 0.5736 -1.9514

Rotational constants (GHz): 1.099, 0.603, 0.468

FC(F)(F)C/C=C\c1cccc(Br)c1, C10H8BrF3:

22
FC(F)(F)C/C=C\c1cccc(Br)c1 C10H8BrF3
C -1.1247 -2.1900 -0.1591
C -1.0874 -0.4345 1.9940
Br -3.3478 -1.5722 3.2717
C -0.1300 -0.3040 0.9828
C 0.7179 1.7115 -1.2286
H 0.6163 -1.1441 -0.8469
H -1.0796 0.2389 2.8396
C 0.8887 0.7558 1.1058
C -2.0543 -1.4230 1.9029
H 2.0466 2.3341 0.4071
H -0.1351 1.0518 -1.3698
H 1.3339 0.8640 2.0883
C 1.2829 1.6097 0.1545
C -2.0913 -2.3072 0.8327
F 2.1747 0.1272 -2.2086
F 2.7978 2.1886 -2.2341
H 0.3932 2.7345 -1.4227
H -2.8502 -3.0736 0.7853
C 1.7274 1.3869 -2.2988
F 1.1982 1.5293 -3.5193
C -0.1500 -1.2013 -0.0877
H -1.1273 -2.8826 -0.9888

Rotational constants (GHz): 1.617, 0.166, 0.158

C=C(CC)CO/C=C\c1cccs1, C11H14OS:

27
C=C(CC)CO/C=C\c1cccs1 C11H14OS
H 4.1892 -0.5977 -1.6194
C 1.1259 -0.3636 2.2365
H 1.3186 -0.6412 3.2629
H -1.8863 -1.5966 -0.6301
H -1.9373 0.5019 -2.8698
C -1.7967 0.9172 0.5658
H -1.9543 -1.9182 -2.3553
H 3.7465 -1.2838 2.6392
C 4.3559 -1.0686 0.5226
H -2.4571 0.1180 0.9178
C -1.6446 0.1680 -1.8741
C 2.2245 -0.5333 1.3094
H -0.8634 0.1918 2.7168
H -1.9662 1.8051 1.1786
H -2.8976 2.5642 -2.2601
C -2.6577 2.3532 -1.2272
H -0.5558 0.0881 -1.8643
C -2.0568 1.2147 -0.8785
O -0.4434 0.4841 0.7028
C 3.7593 -0.6514 -0.6336
H -3.3306 -1.1621 -1.5515
H 5.3783 -1.4087 0.5778
C 3.4776 -1.0014 1.6322
S 2.1356 -0.1733 -0.3795
C -0.0989 0.1005 1.9551
H -2.9228 3.0998 -0.4908
C -2.2420 -1.2068 -1.5833

Rotational constants (GHz): 1.370, 0.377, 0.336